Enthalpies of homolysis (calculated, gas phase, 298.15 K, ±0.6 kcal/mol)

**C=Cc1ccc2ccc(C3CC3)cc2n1**

bond,radicals formed,enthalpy of homolysis (kcal/mol)
C-H,C=Cc1ccc2ccc(C3CC3)[c]c2n1 + [H],114.6
C-C,C=Cc1ccc2cc[c]cc2n1 + [CH]1CC1,113.1
C-H,C=Cc1ccc2[c]cc(C3CC3)cc2n1 + [H],112.6
C-H,C=Cc1c[c]c2ccc(C3CC3)cc2n1 + [H],112.3
C-H,C=Cc1ccc2c[c]c(C3CC3)cc2n1 + [H],112.3
C-H,C=Cc1[c]cc2ccc(C3CC3)cc2n1 + [H],112.1
C-H,[CH]=Cc1ccc2ccc(C3CC3)cc2n1 + [H],111.7
C-C,[CH]=C + [c]1ccc2ccc(C3CC3)cc2n1,111.1
C-H,C=Cc1ccc2ccc(C3[CH]C3)cc2n1 + [H],108.2
C-H,C=[C]c1ccc2ccc(C3CC3)cc2n1 + [H],105.2
C-H,C=Cc1ccc2ccc([C]3CC3)cc2n1 + [H],96.9

**C=Cc1ccc2ccc(C3CC3)nc2c1**

bond,radicals formed,enthalpy of homolysis (kcal/mol)
C-C,[CH]=C + [c]1ccc2ccc(C3CC3)nc2c1,116.4
C-H,C=Cc1[c]c2nc(C3CC3)ccc2cc1 + [H],115.1
C-H,C=Cc1ccc2c[c]c(C3CC3)nc2c1 + [H],113.0
C-H,C=Cc1c[c]c2ccc(C3CC3)nc2c1 + [H],112.6
C-H,C=Cc1[c]cc2ccc(C3CC3)nc2c1 + [H],112.4
C-H,C=Cc1ccc2[c]cc(C3CC3)nc2c1 + [H],112.3
C-H,[CH]=Cc1ccc2ccc(C3CC3)nc2c1 + [H],110.9
C-C,C=Cc1ccc2cc[c]nc2c1 + [CH]1CC1,110.1
C-H,C=Cc1ccc2ccc(C3[CH]C3)nc2c1 + [H],108.9
C-H,C=[C]c1ccc2ccc(C3CC3)nc2c1 + [H],104.3
C-H,C=Cc1ccc2ccc([C]3CC3)nc2c1 + [H],100.8

**C=Cc1ccc2ccc(C=C)nc2c1**

bond,radicals formed,enthalpy of homolysis (kcal/mol)
C-C,[CH]=C + C=Cc1ccc2cc[c]cc2n1,116.5
C-H,C=Cc1[c]c2nc(C=C)ccc2cc1 + [H],115.2
C-H,C=Cc1c[c]c2ccc(C=C)nc2c1 + [H],112.7
C-H,C=Cc1[c]cc2ccc(C=C)nc2c1 + [H],112.4
C-H,C=Cc1ccc2[c]cc(C=C)nc2c1 + [H],112.4
C-H,C=Cc1ccc2c[c]c(C=C)nc2c1 + [H],112.2
C-C,C=Cc1ccc2cc[c]nc2c1 + [CH]=C,111.4
C-H,[CH]=Cc1ccc2ccc(C=C)nc2c1 + [H],110.9
C-H,[CH]=Cc1ccc2ccc(C=C)cc2n1 + [H],110.7
C-H,C=[C]c1ccc2ccc(C=C)cc2n1 + [H],105.3
C-H,C=[C]c1ccc2ccc(C=C)nc2c1 + [H],102.7

**C=Cc1ccc2ccc(C=O)cc2n1**

bond,radicals formed,enthalpy of homolysis (kcal/mol)
C-H,C=Cc1ccc2ccc(C=O)[c]c2n1 + [H],115.6
C-H,C=Cc1ccc2c[c]c(C=O)cc2n1 + [H],115.0
C-H,C=Cc1ccc2[c]cc(C=O)cc2n1 + [H],112.9
C-H,C=Cc1c[c]c2ccc(C=O)cc2n1 + [H],112.7
C-H,C=Cc1[c]cc2ccc(C=O)cc2n1 + [H],112.2
C-C,[CH]=C + O=Cc1ccc2cc[c]nc2c1,111.8
C-H,[CH]=Cc1ccc2ccc(C=O)cc2n1 + [H],110.7
C-H,C=[C]c1ccc2ccc(C=O)cc2n1 + [H],105.3
C-C,C=Cc1ccc2cc[c]cc2n1 + [CH]=O,99.4
C-H,C=Cc1ccc2ccc([C]=O)cc2n1 + [H],91.4

**C=Cc1ccc2ccc(C=O)nc2c1**

bond,radicals formed,enthalpy of homolysis (kcal/mol)
C-C,[CH]=C + O=Cc1ccc2cc[c]cc2n1,116.7
C-H,C=Cc1[c]c2nc(C=O)ccc2cc1 + [H],115.4
C-H,C=Cc1ccc2c[c]c(C=O)nc2c1 + [H],115.4
C-H,C=Cc1c[c]c2ccc(C=O)nc2c1 + [H],113.0
C-H,C=Cc1ccc2[c]cc(C=O)nc2c1 + [H],112.6
C-H,C=Cc1[c]cc2ccc(C=O)nc2c1 + [H],112.4
C-H,[CH]=Cc1ccc2ccc(C=O)nc2c1 + [H],110.9
C-H,C=[C]c1ccc2ccc(C=O)nc2c1 + [H],102.7
C-H,C=Cc1ccc2ccc([C]=O)nc2c1 + [H],93.4
C-C,C=Cc1ccc2cc[c]nc2c1 + [CH]=O,93.2

**C=Cc1ccc2ccc(CC)cc2n1**

bond,radicals formed,enthalpy of homolysis (kcal/mol)
C-H,C=Cc1ccc2ccc(CC)[c]c2n1 + [H],114.7
C-H,C=Cc1ccc2c[c]c(CC)cc2n1 + [H],112.7
C-H,C=Cc1ccc2[c]cc(CC)cc2n1 + [H],112.7
C-H,C=Cc1c[c]c2ccc(CC)cc2n1 + [H],112.3
C-H,C=Cc1[c]cc2ccc(CC)cc2n1 + [H],112.1
C-C,[CH]=C + CCc1ccc2cc[c]nc2c1,111.2
C-H,[CH]=Cc1ccc2ccc(CC)cc2n1 + [H],110.6
C-H,C=[C]c1ccc2ccc(CC)cc2n1 + [H],105.3
C-C,C=Cc1ccc2cc[c]cc2n1 + [CH2]C,102.6
C-H,[CH2]Cc1ccc2ccc(C=C)nc2c1 + [H],101.6
C-H,C=Cc1ccc2ccc([CH]C)cc2n1 + [H],87.0
C-C,[CH2]c1ccc2ccc(C=C)nc2c1 + [CH3],76.9

**C=Cc1ccc2ccc(CN)cc2n1**

bond,radicals formed,enthalpy of homolysis (kcal/mol)
C-H,C=Cc1ccc2ccc(CN)[c]c2n1 + [H],114.8
C-H,C=Cc1ccc2c[c]c(CN)cc2n1 + [H],113.0
C-H,C=Cc1ccc2[c]cc(CN)cc2n1 + [H],112.6
C-H,C=Cc1c[c]c2ccc(CN)cc2n1 + [H],112.3
C-H,C=Cc1[c]cc2ccc(CN)cc2n1 + [H],112.1
C-C,[CH]=C + NCc1ccc2cc[c]nc2c1,111.2
C-H,[CH]=Cc1ccc2ccc(CN)cc2n1 + [H],110.6
C-H,C=[C]c1ccc2ccc(CN)cc2n1 + [H],105.3
N-H,C=Cc1ccc2ccc(C[NH])cc2n1 + [H],100.3
C-C,C=Cc1ccc2cc[c]cc2n1 + [CH2]N,95.8
C-H,C=Cc1ccc2ccc([CH]N)cc2n1 + [H],79.7
C-N,[CH2]c1ccc2ccc(C=C)nc2c1 + [NH2],72.7

**C=Cc1ccc2ccc(CO)cc2n1**

bond,radicals formed,enthalpy of homolysis (kcal/mol)
C-H,C=Cc1ccc2ccc(CO)[c]c2n1 + [H],114.9
C-H,C=Cc1ccc2c[c]c(CO)cc2n1 + [H],113.8
C-H,C=Cc1ccc2[c]cc(CO)cc2n1 + [H],112.7
C-H,C=Cc1c[c]c2ccc(CO)cc2n1 + [H],112.4
C-H,C=Cc1[c]cc2ccc(CO)cc2n1 + [H],112.1
C-C,[CH]=C + OCc1ccc2cc[c]nc2c1,111.4
C-H,[CH]=Cc1ccc2ccc(CO)cc2n1 + [H],110.6
O-H,C=Cc1ccc2ccc(C[O])cc2n1 + [H],105.4
C-H,C=[C]c1ccc2ccc(CO)cc2n1 + [H],105.3
C-C,C=Cc1ccc2cc[c]cc2n1 + [CH2]O,99.7
C-H,C=Cc1ccc2ccc([CH]O)cc2n1 + [H],82.6
C-O,[CH2]c1ccc2ccc(C=C)nc2c1 + [OH],80.9